Bonds broken and formed (computed, gas phase, 298.15 K, bond dissociation enthalpies in kcal/mol, machine-learned potential, ±0.5 kcal/mol):

C=CC=NC(=O)CBr + chlorine, ClCl -> O=C(Cl)CBr + C=CC=NCl: ΔH -1.5 kcal/mol
  broken: C-N in C=CC=NC(=O)CBr 77.2, Cl-Cl in chlorine, ClCl 57.8
  formed: C-Cl in O=C(Cl)CBr 80.8, N-Cl in C=CC=NCl 55.7